Calculated isomers (isolated molecules, 298.15 K, from a machine-learned potential, ±0.012 eV)

C15H17BrF2N2O3:

{"isomer": "O/N=C\\c1cccc(C[C@]23O[C@H]2CC[C@H](Br)[C@@H]3C(F)F)c1NO", "relative_enthalpy_ev": 0.007}
{"isomer": "O/N=C/c1cccc(C[C@]23O[C@H]2CC[C@@H](Br)[C@H]3C(F)F)c1NO", "relative_enthalpy_ev": 0.000}

C9H14O3:

{"isomer": "C=CO[C@H](/C=C/OC(C)=O)CC", "relative_enthalpy_ev": 0.035}
{"isomer": "C=CO[C@H](/C=C\\OC(C)=O)CC", "relative_enthalpy_ev": 0.000}